## Computed reaction enthalpies from bond strengths (gas phase, 298.15 K, bond dissociation enthalpies in kJ/mol, ±2 kJ/mol)

C=CC(O)NC(C)=O + Cl -> CC(=O)NC(O)Cl + C=C; broken C-C in C=CC(O)NC(C)=O 398, Cl-H in Cl 431; formed C-Cl in CC(=O)NC(O)Cl 332, C-H in C=C 462; ΔH 829 - 794 = 35 kJ/mol

NC(=O)C=CCC1CC1 + C -> CC(N)=O + C=CCC1CC1; broken C-C in NC(=O)C=CCC1CC1 419, C-H in C 438; formed C-C in CC(N)=O 367, C-H in C=CCC1CC1 465; ΔH 857 - 832 = 25 kJ/mol

O=C(CC(F)(F)F)NCC(F)(F)F + S -> FC(F)(F)CS + NC(=O)CC(F)(F)F; broken C-N in O=C(CC(F)(F)F)NCC(F)(F)F 411, S-H in S 380; formed C-S in FC(F)(F)CS 316, N-H in NC(=O)CC(F)(F)F 476; ΔH 791 - 792 = -1 kJ/mol